# Effects of one substituent, computed (isolated molecules, 298.15 K, ±0.02 eV)

## Bond dissociation enthalpy

substituent: molecule | product | bond dissociation enthalpy (eV)
- trifluoromethyl: O=C(CO)CC(F)(F)F | O=C([CH]O)CC(F)(F)F + [H] | 3.458
- carbamoyl: NC(=O)CC(=O)CO | NC(=O)CC(=O)[CH]O + [H] | 3.460
- methoxycarbonyl: COC(=O)CC(=O)CO | COC(=O)CC(=O)[CH]O + [H] | 3.496
- oxiranyl: O=C(CO)CC1CO1 | O=C([CH]O)CC1CO1 + [H] | 3.496
- hydroxymethyl: O=C(CO)CCO | O=C([CH]O)CCO + [H] | 3.499
- H: CC(=O)CO | CC(=O)[CH]O + [H] | 3.507
- dimethylphosphino: CP(C)CC(=O)CO | CP(C)CC(=O)[CH]O + [H] | 3.510
- carboxymethyl: O=C(O)CCC(=O)CO | O=C(O)CCC(=O)[CH]O + [H] | 3.529

substituent: molecule | product | bond dissociation enthalpy (eV)
- bromo: CC(C)(C)C(CBr)N=O | CC(C)(C)[CH]CBr + [N]=O | 1.481
- trifluoromethoxy: CC(C)(C)C(COC(F)(F)F)N=O | CC(C)(C)[CH]COC(F)(F)F + [N]=O | 1.658
- hydroxymethyl: CC(C)(C)C(CCO)N=O | CC(C)(C)[CH]CCO + [N]=O | 1.728
- H: CC(N=O)C(C)(C)C | C[CH]C(C)(C)C + [N]=O | 1.737
- 2-hydroxyethyl: CC(C)(C)C(CCCO)N=O | CC(C)(C)[CH]CCCO + [N]=O | 1.752
- cyclobutyl: CC(C)(C)C(CC1CCC1)N=O | CC(C)(C)[CH]CC1CCC1 + [N]=O | 1.756

## Deprotonation enthalpy

substituent: molecule | product | deprotonation enthalpy (eV)
- peroxycarboxy: O=C(O)CCCCC(=O)OO | O=C(O)CCC[CH-]C(=O)OO | 14.745
- carbamoyl: NC(=O)CCCCC(=O)O | NC(=O)[CH-]CCCC(=O)O | 15.186
- nitro: O=C(O)CCCC[N+](=O)[O-] | O=C(O)CCC[CH-][N+](=O)[O-] | 15.304
- cyano: N#CCCCCC(=O)O | N#C[CH-]CCCC(=O)O | 15.617
- carboxy: O=C(O)CCCCC(=O)O | O=C(O)[CH-]CCCC(=O)O | 15.689
- methylsulfonyl: CS(=O)(=O)CCCCC(=O)O | CS(=O)(=O)[CH-]CCCC(=O)O | 15.764
- methoxycarbonyl: COC(=O)CCCCC(=O)O | COC(=O)[CH-]CCCC(=O)O | 15.939